Conformers (calculated, isolated molecules, atoms numbered as in the SMILES, hydrogens last, ±0.1 kcal/mol)

CC(=O)NCSCN(C)C

conformer	shape	relative energy (kcal/mol)
1	C1-C2-N4-C5 -173°; C2-N4-C5-S6 106°; N4-C5-S6-C7 72°; C5-S6-C7-N8 -65°; S6-C7-N8-C9 -69°; hydrogen bond N4-H···N8 2.21 Å	0.00
2	C1-C2-N4-C5 172°; C2-N4-C5-S6 -103°; N4-C5-S6-C7 -71°; C5-S6-C7-N8 65°; S6-C7-N8-C9 68°; hydrogen bond N4-H···N8 2.21 Å	0.06
3	C1-C2-N4-C5 -177°; C2-N4-C5-S6 108°; N4-C5-S6-C7 -67°; C5-S6-C7-N8 -95°; S6-C7-N8-C9 64°	0.30
4	C1-C2-N4-C5 179°; C2-N4-C5-S6 -102°; N4-C5-S6-C7 80°; C5-S6-C7-N8 68°; S6-C7-N8-C9 78°	0.73
5	C1-C2-N4-C5 174°; C2-N4-C5-S6 -100°; N4-C5-S6-C7 81°; C5-S6-C7-N8 -116°; S6-C7-N8-C9 68°	0.78

CC(=O)[C@H]1C[C@H](C(C)C)C(=O)O1

conformer	shape	relative energy (kcal/mol)
1	C1-C2-C4-C5 -136°; C5-C6-C7-C8 65°	0.00
2	C1-C2-C4-C5 -128°; C5-C6-C7-C8 -60°	0.01
3	C1-C2-C4-C5 -95°; C5-C6-C7-C8 71°	0.47
4	C1-C2-C4-C5 -98°; C5-C6-C7-C8 -168°	1.08
5	C1-C2-C4-C5 92°; C5-C6-C7-C8 51°	1.87

CC(=O)[C@H]1C[C@@H](C(C)C)C(=O)O1

conformer	shape	relative energy (kcal/mol)
1	C1-C2-C4-C5 -94°; C5-C6-C7-C8 58°	0.00
2	C1-C2-C4-C5 -98°; C5-C6-C7-C8 -172°	0.51
3	C1-C2-C4-C5 -143°; C5-C6-C7-C8 57°	0.57
4	C1-C2-C4-C5 -100°; C5-C6-C7-C8 69°	0.80